## Proton affinities, calculated (isolated molecules, 298.15 K, from a machine-learned potential, ±0.5 kcal/mol)

### CCNC(=O)OC[N+](=O)[O-]

ion formed	atom	proton affinity (kcal/mol)
CCNC(=[OH+])OC[N+](=O)[O-]	O	199.3

### CCOC(=O)NC

ion formed	atom	proton affinity (kcal/mol)
CCOC(=[OH+])NC	O	209.2
CC[OH+]C(=O)NC	O	183.3

### CCOC(=O)NCBr

ion formed	atom	proton affinity (kcal/mol)
CCOC(=[OH+])NCBr	O	202.2
CC[OH+]C(=O)NCBr	O	175.8

### CCOC(=O)NCC(=O)O

ion formed	atom	proton affinity (kcal/mol)
CCOC(=[OH+])NCC(=O)O	O	212.1

### CCOC(=O)NCC(F)(F)F

ion formed	atom	proton affinity (kcal/mol)
CCOC(=[OH+])NCC(F)(F)F	O	201.3
CC[OH+]C(=O)NCC(F)(F)F	O	176.2

### CCOC(=O)NCCN

ion formed	atom	proton affinity (kcal/mol)
CCOC(=O)NCC[NH3+]	N	232.0

### CCOC(=O)NCCO

ion formed	atom	proton affinity (kcal/mol)
CCOC(=[OH+])NCCO	O	219.1
CC[OH+]C(=O)NCCO	O	198.7

### CCOC(=O)NCCl

ion formed	atom	proton affinity (kcal/mol)
CCOC(=[OH+])NCCl	O	202.2
CC[OH+]C(=O)NCCl	O	176.2

### CCOC(=O)NCF

ion formed	atom	proton affinity (kcal/mol)
CCOC(=[OH+])NCF	O	200.3
CC[OH+]C(=O)NCF	O	179.1

### CCOC(=O)NCN(C)C

ion formed	atom	proton affinity (kcal/mol)
CCOC(=O)NC[NH+](C)C	N	233.4

### CCOC(=O)NCNC(C)=O

ion formed	atom	proton affinity (kcal/mol)
CCOC(=O)NCNC(C)=[OH+]	O	224.0
CCOC(=[OH+])NCNC(C)=O	O	223.9

### CN(C)CNC(=O)OCBr

ion formed	atom	proton affinity (kcal/mol)
C[NH+](C)CNC(=O)OCBr	N	228.4